Enthalpies of isomers, calculated (isolated molecules, 298.15 K)

C16H25N5O (±0.3 kcal/mol)

isomer: enthalpy above the lowest of these (kcal/mol)
C[C@@H](n1cnc(C=O)c1)[C@@]12CCN[C@@H]1CN[C@@H]1NCCC[C@@H]12: 0.0
C[C@@H](n1cnc(C=O)c1)[C@@]12CCN[C@H]1CN[C@@H]1NCCC[C@@H]12: 3.6
C[C@@H](n1cnc(C=O)c1)[C@@]12CCN[C@H]1CN[C@H]1NCCC[C@@H]12: 4.3
C[C@@H](n1cnc(C=O)c1)[C@]12CCN[C@@H]1CN[C@@H]1NCCC[C@@H]12: 10.4

C10H11NO2 (±0.6 kcal/mol)

C/C(=C\c1ccc(N)cc1)C(=O)O: 0.0
N#CC[C@@H](O)[C@H](O)c1ccccc1: 15.6
Nc1ccc(C(=O)/C=C\CO)cc1: 23.0
Nc1ccc([C@@H](O)/C=C/C=O)cc1: 27.2
C/C=C(\C)c1ccc([N+](=O)[O-])cc1: 77.7
C/C(=C/[N+](=O)[O-])Cc1ccccc1: 80.9

C11H17NO2S (±0.2 kcal/mol)

C#C[C@@H]1CN[C@@H]2C[C@@H](S(C)(=O)=O)CC[C@H]12: 0.0
C#C[C@@H]1CN[C@H]2C[C@@H](S(C)(=O)=O)CC[C@@H]12: 1.3
C#C[C@@H]1CN[C@@H]2C[C@@H](S(C)(=O)=O)CC[C@@H]12: 2.4
C#C[C@@H]1CN[C@@H]2C[C@H](S(C)(=O)=O)CC[C@H]12: 2.6